Calculated effects of one substituent (gas phase, 298.15 K, ±0.02 eV):

Bond dissociation enthalpy:

substituent	molecule	product	bond dissociation enthalpy (eV)
trifluoromethyl	OCc1ccccc1C(F)(F)F	OCc1c[c]ccc1C(F)(F)F + [H]	4.901
carboxy	O=C(O)c1ccccc1CO	O=C(O)c1cc[c]cc1CO + [H]	4.889
tert-butyl	CC(C)(C)c1ccccc1CO	CC(C)(C)c1cc[c]cc1CO + [H]	4.899
dimethylamino	CN(C)c1ccccc1CO	CN(C)c1cc[c]cc1CO + [H]	4.903
fluoro	OCc1ccccc1F	OCc1c[c]ccc1F + [H]	4.919
benzyl	OCc1ccccc1Cc1ccccc1	OCc1c[c]ccc1Cc1ccccc1 + [H]	4.892
vinyl	C=Cc1ccccc1CO	C=Cc1cc[c]cc1CO + [H]	4.899
ethynyl	C#Cc1ccccc1CO	C#Cc1cc[c]cc1CO + [H]	4.895
acetamido	CC(=O)Nc1ccccc1CO	CC(=O)Nc1cc[c]cc1CO + [H]	4.916
nitro	O=[N+]([O-])c1ccccc1CO	O=[N+]([O-])c1cc[c]cc1CO + [H]	4.914
methoxycarbonyl	COC(=O)c1ccccc1CO	COC(=O)c1cc[c]cc1CO + [H]	4.888
cyclopropyl	OCc1ccccc1C1CC1	OCc1c[c]ccc1C1CC1 + [H]	4.896
hydroxy	OCc1ccccc1O	OCc1c[c]ccc1O + [H]	4.930
methyl	Cc1ccccc1CO	Cc1cc[c]cc1CO + [H]	4.898
carbamoyl	NC(=O)c1ccccc1CO	NC(=O)c1cc[c]cc1CO + [H]	4.890
acetyl	CC(=O)c1ccccc1CO	CC(=O)c1cc[c]cc1CO + [H]	4.889
mercapto	OCc1ccccc1S	OCc1c[c]ccc1S + [H]	4.912
bromo	OCc1ccccc1Br	OCc1c[c]ccc1Br + [H]	4.900
methylsulfonyl	CS(=O)(=O)c1ccccc1CO	CS(=O)(=O)c1cc[c]cc1CO + [H]	4.898
acetoxy	CC(=O)Oc1ccccc1CO	CC(=O)Oc1cc[c]cc1CO + [H]	4.913
formyl	O=Cc1ccccc1CO	O=Cc1cc[c]cc1CO + [H]	4.889
phenyl	OCc1ccccc1-c1ccccc1	OCc1c[c]ccc1-c1ccccc1 + [H]	4.890
amino	Nc1ccccc1CO	Nc1cc[c]cc1CO + [H]	4.929
methylthio	CSc1ccccc1CO	CSc1cc[c]cc1CO + [H]	4.914
aminomethyl	NCc1ccccc1CO	NCc1cc[c]cc1CO + [H]	4.886
chloro	OCc1ccccc1Cl	OCc1c[c]ccc1Cl + [H]	4.903
isopropyl	CC(C)c1ccccc1CO	CC(C)c1cc[c]cc1CO + [H]	4.896
H	benzyl alcohol (OCc1ccccc1)	OCc1c[c]ccc1 + [H]	4.879
methoxy	COc1ccccc1CO	COc1cc[c]cc1CO + [H]	4.925
ethyl	CCc1ccccc1CO	CCc1cc[c]cc1CO + [H]	4.896
cyano	N#Cc1ccccc1CO	N#Cc1cc[c]cc1CO + [H]	4.892
hydroxymethyl	OCc1ccccc1CO	OCc1c[c]ccc1CO + [H]	4.897

Deprotonation enthalpy:

substituent	molecule	product	deprotonation enthalpy (eV)
cyclopropyl	NCCNS(=O)(=O)CC1CC1	NCCNS(=O)(=O)[CH-]C1CC1	15.867
carbamoyl	NCCNS(=O)(=O)CC(N)=O	NCCNS(=O)(=O)[CH-]C(N)=O	15.028
acetyl	CC(=O)CS(=O)(=O)NCCN	CC(=O)[CH-]S(=O)(=O)NCCN	14.834
dimethylamino	CN(C)CS(=O)(=O)NCCN	CN(C)[CH-]S(=O)(=O)NCCN	15.940
ethyl	CCCS(=O)(=O)NCCN	CC[CH-]S(=O)(=O)NCCN	15.941
chloro	NCCNS(=O)(=O)CCl	NCCNS(=O)(=O)[CH-]Cl	15.477
methoxycarbonyl	COC(=O)CS(=O)(=O)NCCN	COC(=O)[CH-]S(=O)(=O)NCCN	14.759
carboxy	NCCNS(=O)(=O)CC(=O)O	NCCNS(=O)(=O)[CH-]C(=O)O	14.675
methyl	CCS(=O)(=O)NCCN	C[CH-]S(=O)(=O)NCCN	16.066
isopropyl	CC(C)CS(=O)(=O)NCCN	CC(C)[CH-]S(=O)(=O)NCCN	15.898
trifluoromethyl	NCCNS(=O)(=O)CC(F)(F)F	NCCNS(=O)(=O)[CH-]C(F)(F)F	15.137
methoxy	COCS(=O)(=O)NCCN	CO[CH-]S(=O)(=O)NCCN	15.917
hydroxymethyl	NCCNS(=O)(=O)CCO	NCCNS(=O)(=O)[CH-]CO	15.700
benzyl	NCCNS(=O)(=O)CCc1ccccc1	NCCNS(=O)(=O)[CH-]Cc1ccccc1	15.801
formyl	NCCNS(=O)(=O)CC=O	NCCNS(=O)(=O)[CH-]C=O	14.559
bromo	NCCNS(=O)(=O)CBr	NCCNS(=O)(=O)[CH-]Br	15.423
mercapto	NCCNS(=O)(=O)CS	NCCNS(=O)(=O)[CH-]S	15.387
methylthio	CSCS(=O)(=O)NCCN	CS[CH-]S(=O)(=O)NCCN	15.319
acetoxy	CC(=O)OCS(=O)(=O)NCCN	CC(=O)O[CH-]S(=O)(=O)NCCN	15.655
nitro	NCCNS(=O)(=O)C[N+](=O)[O-]	NCCNS(=O)(=O)[CH-][N+](=O)[O-]	14.258
H	CS(=O)(=O)NCCN	[CH2-]S(=O)(=O)NCCN	15.916
ethynyl	C#CCS(=O)(=O)NCCN	C#C[CH-]S(=O)(=O)NCCN	15.133
acetamido	CC(=O)NCS(=O)(=O)NCCN	CC(=O)N[CH-]S(=O)(=O)NCCN	15.741
aminomethyl	NCCNS(=O)(=O)CCN	NC[CH-]S(=O)(=O)NCCN	15.859
tert-butyl	CC(C)(C)CS(=O)(=O)NCCN	CC(C)(C)[CH-]S(=O)(=O)NCCN	15.859
cyano	N#CCS(=O)(=O)NCCN	N#C[CH-]S(=O)(=O)NCCN	14.690
phenyl	NCCNS(=O)(=O)Cc1ccccc1	NCCNS(=O)(=O)[CH-]c1ccccc1	15.263
hydroxy	NCCNS(=O)(=O)CO	NCCNS(=O)(=O)[CH-]O	16.144
fluoro	NCCNS(=O)(=O)CF	NCCNS(=O)(=O)[CH-]F	15.859
methylsulfonyl	CS(=O)(=O)CS(=O)(=O)NCCN	CS(=O)(=O)[CH-]S(=O)(=O)NCCN	14.489
vinyl	C=CCS(=O)(=O)NCCN	C=C[CH-]S(=O)(=O)NCCN	15.363
amino	NCCNS(=O)(=O)CN	N[CH-]S(=O)(=O)NCCN	16.009

Proton affinity:

substituent	molecule	product	proton affinity (eV)
tert-butyl	CC(C)(C)CC(O)COS(C)(=O)=O	CC(C)(C)CC([OH2+])COS(C)(=O)=O	8.994
ethyl	CCCC(O)COS(C)(=O)=O	CCCC([OH2+])COS(C)(=O)=O	8.854
chloro	CS(=O)(=O)OCC(O)CCl	CS(=O)(=O)OCC([OH2+])CCl	8.681
ethynyl	C#CCC(O)COS(C)(=O)=O	C#CCC([OH2+])COS(C)(=O)=O	8.820
acetyl	CC(=O)CC(O)COS(C)(=O)=O	CC(=O)CC([OH2+])COS(C)(=O)=O	9.198
H	CC(O)COS(C)(=O)=O	CC([OH2+])COS(C)(=O)=O	8.805
methoxy	COCC(O)COS(C)(=O)=O	COCC([OH2+])COS(C)(=O)=O	9.036